# Proton affinities (calculated, gas phase, 298.15 K, from a machine-learned potential, ±0.5 kcal/mol)

## Fc1ccc2nc(Cl)[nH]c2c1

ion formed,atom,proton affinity (kcal/mol)
Fc1ccc2[nH+]c(Cl)[nH]c2c1,N,218.7

## COc1cc(Br)cc(-c2ccccc2)c1

ion formed,atom,proton affinity (kcal/mol)
C[OH+]c1cc(Br)cc(-c2ccccc2)c1,O,185.7

## CCc1ccc(Br)nc1

ion formed,atom,proton affinity (kcal/mol)
CCc1ccc(Br)[nH+]c1,N,220.5

## O=C(NC1CCCNC1)C12CCc3nccnc3CC1CCCN2

ion formed,atom,proton affinity (kcal/mol)
O=C(NC1CCCNC1)C12CCc3nccnc3CC1CCC[NH2+]2,N,229.1
O=C(NC1CCCNC1)C12CCc3ncc[nH+]c3CC1CCCN2,N,226.5
O=C(NC1CCCNC1)C12CCc3[nH+]ccnc3CC1CCCN2,N,219.9
[OH+]=C(NC1CCCNC1)C12CCc3nccnc3CC1CCCN2,O,219.1

## CC(=O)Nc1cnccn1

ion formed,atom,proton affinity (kcal/mol)
CC(=[OH+])Nc1cnccn1,O,205.4

## C#CC[SiH2]OCC(=C)C

ion formed,atom,proton affinity (kcal/mol)
C#CC[SiH2][OH+]CC(=C)C,O,199.5

## C=CCC(O)CC(=O)OC

ion formed,atom,proton affinity (kcal/mol)
C=CCC(O)CC(=[OH+])OC,O,211.6

## COC1CC(NC(C)=O)CO1

ion formed,atom,proton affinity (kcal/mol)
COC1CC(NC(C)=[OH+])CO1,O,219.1
C[OH+]C1CC(NC(C)=O)CO1,O,199.2

## C=CC(NC=CCC#N)NC(C)=O

ion formed,atom,proton affinity (kcal/mol)
C=CC(NC(C)=O)[NH2+]C=CCC#N,N,222.3
C=CC(NC=CCC#N)NC(C)=[OH+],O,220.1
C=CC(NC=CCC#[NH+])NC(C)=O,N,195.4

## COc1ccc(C(C)=NO)cc1

ion formed,atom,proton affinity (kcal/mol)
COc1ccc(C(C)=[NH+]O)cc1,N,218.7
C[OH+]c1ccc(C(C)=NO)cc1,O,188.2

## COC(=O)CC=NCC(F)(F)F

ion formed,atom,proton affinity (kcal/mol)
COC(=O)CC=[NH+]CC(F)(F)F,N,219.8